Conformers of C=C[C@H]1CCN(C(F)F)C[C@@H]1CCO, calculated (isolated molecules, atoms numbered as in the SMILES, hydrogens last, ±0.4 kJ/mol)

conformer: shape | relative energy (kJ/mol)
- 1: C1-C2-C3-C4 114°; C5-N6-C7-F8 -58°; C10-C11-C12-C13 56°; C11-C12-C13-O14 55°; C12-C13-O14-H31 176°; C2 on C3 equatorial; C7 on N6 equatorial; C12 on C11 equatorial | 0.0
- 2: C1-C2-C3-C4 -104°; C5-N6-C7-F8 60°; C10-C11-C12-C13 80°; C11-C12-C13-O14 65°; C12-C13-O14-H31 67°; C2 on C3 equatorial; C7 on N6 equatorial; C12 on C11 equatorial | 6.4
- 3: C1-C2-C3-C4 118°; C5-N6-C7-F8 60°; C10-C11-C12-C13 142°; C11-C12-C13-O14 -68°; C12-C13-O14-H31 73°; C2 on C3 equatorial; C7 on N6 equatorial; C12 on C11 equatorial | 7.0
- 4: C1-C2-C3-C4 -10°; C5-N6-C7-F8 170°; C10-C11-C12-C13 57°; C11-C12-C13-O14 170°; C12-C13-O14-H31 177°; C2 on C3 equatorial; C7 on N6 equatorial; C12 on C11 equatorial | 7.7
- 5: C1-C2-C3-C4 115°; C5-N6-C7-F8 176°; C10-C11-C12-C13 59°; C11-C12-C13-O14 -78°; C12-C13-O14-H31 -67°; C2 on C3 equatorial; C7 on N6 equatorial; C12 on C11 equatorial | 14.4